Geometry of CO/C(Cc1ccc(N)cc1)=N/CNC(C)=O, C12H17N3O2 (calculated, isolated molecules, Å, at the energy minimum)

Rotational constants (GHz): 0.693, 0.263, 0.211

34
CO/C(Cc1ccc(N)cc1)=N/CNC(C)=O
C -2.713 2.494 -0.895
O -1.963 1.404 -1.426
C -1.302 0.652 -0.522
C -0.521 -0.442 -1.206
C 0.957 -0.138 -1.274
C 1.896 -1.054 -0.807
C 3.258 -0.788 -0.874
C 3.718 0.413 -1.414
N 5.084 0.715 -1.426
C 2.781 1.337 -1.882
C 1.423 1.061 -1.813
N -1.386 0.929 0.715
C -0.651 0.110 1.660
N -1.555 -0.616 2.524
C -2.035 -1.837 2.163
C -3.129 -2.394 3.039
O -1.602 -2.456 1.204
H -3.158 2.984 -1.755
H -3.482 2.133 -0.216
H -2.062 3.176 -0.353
H -0.689 -1.376 -0.669
H -0.932 -0.551 -2.209
H 1.557 -1.991 -0.382
H 3.969 -1.513 -0.499
H 5.348 1.378 -2.136
H 5.681 -0.095 -1.453
H 3.121 2.275 -2.302
H 0.714 1.789 -2.186
H 0.005 -0.625 1.199
H -0.050 0.771 2.280
H -2.070 -0.093 3.208
H -4.041 -2.455 2.448
H -3.315 -1.792 3.925
H -2.856 -3.403 3.335